## Molecules in contact, calculated (gas phase, best geometry found, against the relaxed molecules far apart, ±0.4 kJ/mol)

pair: binding energy (kJ/mol), closest contact
- CSC[C@@H](N)O with Clc1ccccc1: 22, H···Cl 2.79 Å
- NO with FF: 8, H···F 2.42 Å
- CCC#N with CBr: 19, N···H 2.43 Å
- CNC with O=c1cc[nH]c(=O)[nH]1: 50, N···H 1.85 Å
- C=C=CC[SiH3] with c1ccncc1: 16, H···C 2.80 Å
- CNC with CC=O: 21, H···O 2.60 Å